Computed bonds broken and formed (isolated molecules, 298.15 K, bond dissociation enthalpies in kcal/mol, ±0.4 kcal/mol)

CCO (ethanol) + O (water) -> OCO + C (methane): ΔH 2.2 kcal/mol
  broken: C-C in CCO (ethanol) 87.0, O-H in O (water) 118.6
  formed: C-O in OCO 98.7, C-H in C (methane) 104.7